Dog cut from gold, Au52, calculated

Root-mean-square spreads of the atoms along three axes (Å): as cut 7.8 × 3.2 × 1.8, relaxed 4.6 × 2.3 × 1.8

Energy released: 30.0 eV, error not measured

* * *

Dumbbell cut from diamond, C28H42, heated, 1.5 ps at each temperature

| temperature (K) | bonds left from before heating | pieces | outcome |
| --- | --- | --- | --- |
| 300 | 100% | 1 | holds its shape |
| 700 | 100% | 1 | holds its shape |
| 1100 | 100% | 1 | holds its shape |
| 1600 | 100% | 1 | holds its shape |
| 2200 | 100% | 1 | holds its shape |